Reaction energies, calculated (isolated molecules, 298.15 K, ±0.6 kcal/mol)

| reaction | type | heat of reaction (kcal/mol) | Gibbs energy of reaction (kcal/mol) | log10 K |
| --- | --- | --- | --- | --- |
| C1CSc2nsnc2C1 + ClCl → ClC1CCSc2nsnc21 + Cl | chlorination of a saturated carbon | -28.5 | -27.9 | 20.4 |
| C1CSc2nsnc2C1 + OO → O=S1CCCc2nsnc21 + O | oxidation of the sulfur atom with hydrogen peroxide | -45.6 | -44.2 | 32.4 |
| C=CC(CC)OC(C)=N + Br → CCC(OC(C)=N)C(C)Br | addition of hydrogen bromide to the C=C bond | -20.1 | -9.0 | 6.6 |
| C=CC(CC)OC(C)=N + ClCl → C=CC(OC(C)=N)C(C)Cl + Cl | chlorination of a saturated carbon | -30.9 | -29.9 | 21.9 |
| OCc1cnnnc1 → O=Cc1cnnnc1 + [H][H] | loss of hydrogen from the alcohol | 18.2 | 9.9 | -7.3 |
| OCc1cnnnc1 + C → CO + Cc1cnnnc1 | exchange of groups with methane | 3.1 | 0.9 | -0.7 |
| CC(=O)OCC(N)CF + C → CC(=O)OCCN + CCF | exchange of groups with methane | 4.8 | 2.2 | -1.6 |
| CC(=O)OCC(N)CF + O → CC(=O)O + NC(CO)CF | hydrolysis of the C(=O)-O bond | 2.1 | 1.1 | -0.8 |